Calculated enthalpies of isomers (isolated molecules, 298.15 K, ±0.7 kJ/mol)

**C4H4BrNO**

| isomer | relative enthalpy (kJ/mol) |
| --- | --- |
| O=C/C=C/C=N/Br | 0.0 |
| O=C/C=C/C=N\Br | 5.7 |
| O=C/C=C\C=N\Br | 12.0 |
| O=C/C=C\C=N/Br | 18.5 |

**C6H13NO**

| isomer | relative enthalpy (kJ/mol) |
| --- | --- |
| N[C@H]1CCC[C@@H]1CO | 0.0 |
| N[C@H]1CCC[C@H]1CO | 6.4 |